Calculated conformers (gas phase, atoms numbered as in the SMILES, hydrogens last, ±0.4 kJ/mol)

**NNc1ccc(C(N)=O)nc1C(=O)N[C@@H]1[C@H](N)C[C@]1(Cl)OC(=O)O**

conformer: shape | ΔE (kJ/mol)
- 1: H25-N1-N2-C3 106°; N1-N2-C3-C4 15°; C5-C6-C7-N8 -176°; C6-C7-N8-H30 8°; N10-C11-C12-O13 -172°; hydrogen bond N2-H···O13 1.88 Å | 0.00
- 2: H25-N1-N2-C3 133°; N1-N2-C3-C4 -13°; C5-C6-C7-N8 180°; C6-C7-N8-H30 177°; N10-C11-C12-O13 175°; hydrogen bond N2-H···O13 1.87 Å | 2.40
- 3: H25-N1-N2-C3 56°; N1-N2-C3-C4 5°; C5-C6-C7-N8 179°; C6-C7-N8-H30 0°; N10-C11-C12-O13 177°; hydrogen bond N2-H···O13 1.89 Å | 5.13
- 4: H25-N1-N2-C3 107°; N1-N2-C3-C4 14°; C5-C6-C7-N8 -173°; C6-C7-N8-H30 174°; N10-C11-C12-O13 -169°; hydrogen bond N2-H···O13 1.90 Å; hydrogen bond N8-H···O23 2.22 Å | 7.20
- 5: H25-N1-N2-C3 112°; N1-N2-C3-C4 10°; C5-C6-C7-N8 176°; C6-C7-N8-H30 -4°; N10-C11-C12-O13 172°; hydrogen bond N2-H···O13 1.87 Å | 7.39

**NNc1ccc(/C=C/C(=O)[C@@H]2CCCCNC2)cc1**

- 1: H20-N1-N2-C3 -147°; N1-N2-C3-C4 21°; C5-C6-C7-C8 -179°; C7-C8-C9-O10 -1°; C8-C9-C11-C12 -150° | 0.00
- 2: H20-N1-N2-C3 83°; N1-N2-C3-C4 -23°; C5-C6-C7-C8 -178°; C7-C8-C9-O10 2°; C8-C9-C11-C12 47° | 0.31
- 3: H20-N1-N2-C3 36°; N1-N2-C3-C4 23°; C5-C6-C7-C8 -175°; C7-C8-C9-O10 2°; C8-C9-C11-C12 -166° | 1.92
- 4: H20-N1-N2-C3 35°; N1-N2-C3-C4 25°; C5-C6-C7-C8 6°; C7-C8-C9-O10 3°; C8-C9-C11-C12 68° | 3.43
- 5: H20-N1-N2-C3 92°; N1-N2-C3-C4 -161°; C5-C6-C7-C8 0°; C7-C8-C9-O10 -180°; C8-C9-C11-C12 -158° | 3.82

**NNc1ccc(/C=N/O)c2ncnc(S)c12**

- 1: H17-N1-N2-C3 40°; N1-N2-C3-C4 12°; C5-C6-C7-N8 -3°; C7-N8-O9-H23 179°; N13-C14-S15-H25 -5° | 0.00
- 2: H17-N1-N2-C3 93°; N1-N2-C3-C4 6°; C5-C6-C7-N8 -2°; C7-N8-O9-H23 179°; N13-C14-S15-H25 -5° | 1.74
- 3: H17-N1-N2-C3 -26°; N1-N2-C3-C4 101°; C5-C6-C7-N8 -1°; C7-N8-O9-H23 180°; N13-C14-S15-H25 -2° | 3.65
- 4: H17-N1-N2-C3 88°; N1-N2-C3-C4 108°; C5-C6-C7-N8 -4°; C7-N8-O9-H23 179°; N13-C14-S15-H25 174° | 6.68

**NNc1ccc(/C=N\O)c2ncnc(S)c12**

- 1: H17-N1-N2-C3 40°; N1-N2-C3-C4 11°; C5-C6-C7-N8 -2°; C7-N8-O9-H23 -180°; N13-C14-S15-H25 -5° | 0.00
- 2: H17-N1-N2-C3 95°; N1-N2-C3-C4 6°; C5-C6-C7-N8 -2°; C7-N8-O9-H23 -180°; N13-C14-S15-H25 -5° | 2.13
- 3: H17-N1-N2-C3 92°; N1-N2-C3-C4 102°; C5-C6-C7-N8 11°; C7-N8-O9-H23 178°; N13-C14-S15-H25 -2° | 4.82
- 4: H17-N1-N2-C3 90°; N1-N2-C3-C4 111°; C5-C6-C7-N8 18°; C7-N8-O9-H23 177°; N13-C14-S15-H25 174° | 7.98
- 5: H17-N1-N2-C3 90°; N1-N2-C3-C4 -112°; C5-C6-C7-N8 -3°; C7-N8-O9-H23 -180°; N13-C14-S15-H25 -1° | 11.28

**NNc1ccc(/C=N\O)cn1**

- 1: H12-N1-N2-C3 -84°; N1-N2-C3-C4 -166°; C5-C6-C7-N8 0°; C7-N8-O9-H18 180° | 0.00
- 2: H12-N1-N2-C3 -26°; N1-N2-C3-C4 166°; C5-C6-C7-N8 179°; C7-N8-O9-H18 -180° | 2.74
- 3: H12-N1-N2-C3 142°; N1-N2-C3-C4 -21°; C5-C6-C7-N8 0°; C7-N8-O9-H18 -180° | 3.39

**NNc1ccc(C=O)cc1S**

- 1: H12-N1-N2-C3 -38°; N1-N2-C3-C4 -19°; C5-C6-C7-O8 -180°; C9-C10-S11-H19 -123° | 0.00
- 2: H12-N1-N2-C3 96°; N1-N2-C3-C4 18°; C5-C6-C7-O8 -180°; C9-C10-S11-H19 120° | 0.89
- 3: H12-N1-N2-C3 75°; N1-N2-C3-C4 -15°; C5-C6-C7-O8 0°; C9-C10-S11-H19 96° | 3.72
- 4: H12-N1-N2-C3 32°; N1-N2-C3-C4 -109°; C5-C6-C7-O8 180°; C9-C10-S11-H19 -152° | 14.84